**Computed heats of reaction (isolated molecules, 298.15 K, ±0.04 eV)**

reaction,ΔH (eV)
C#Cc1ccc2nc(Br)[nH]c2c1 + [H][H] → C=Cc1ccc2nc(Br)[nH]c2c1,-1.770
C#Cc1ccc2nc(C#N)[nH]c2c1 + [H][H] → C=Cc1ccc2nc(C#N)[nH]c2c1,-1.787
C#Cc1ccc2nc(C(C)=O)[nH]c2c1 + ClCl → C#Cc1cc2[nH]c(C(C)=O)nc2cc1Cl + Cl,-1.182
C#Cc1ccc2nc(C(C)C)[nH]c2c1 + ClCl → C#Cc1ccc2nc(C(C)C)[nH]c2c1Cl + Cl,-1.266
C#Cc1ccc2nc(C(N)=O)[nH]c2c1 + O[N+](=O)[O-] → C#Cc1ccc2nc(C(N)=O)[nH]c2c1[N+](=O)[O-] + O,-1.142
C#Cc1ccc2nc(C)[nH]c2c1 + ClCl → C#Cc1ccc2nc(C)[nH]c2c1Cl + Cl,-1.264
C#Cc1ccc2nc(C3CC3)[nH]c2c1 + ClCl → C#Cc1ccc2nc(C3CC3Cl)[nH]c2c1 + Cl,-1.208
C#Cc1ccc2nc(C=C)[nH]c2c1 + ClCl → C#Cc1cc(Cl)c2nc(C=C)[nH]c2c1 + Cl,-1.207
C#Cc1ccc2nc(CN)[nH]c2c1 + O[N+](=O)[O-] → C#Cc1cc2[nH]c(CN)nc2cc1[N+](=O)[O-] + O,-1.129
C#Cc1ccc2nc(CO)[nH]c2c1 + O[N+](=O)[O-] → C#Cc1cc([N+](=O)[O-])c2nc(CO)[nH]c2c1 + O,-1.108
C#Cc1ccc2nc(Cc3ccccc3)[nH]c2c1 + ClCl → C#Cc1ccc2nc(C(Cl)c3ccccc3)[nH]c2c1 + Cl,-1.146
C#Cc1ccc2nc(N(C)C)[nH]c2c1 + ClCl → C#Cc1ccc2nc(N(C)C)[nH]c2c1Cl + Cl,-1.279